# Computed geometry (gas phase, Å, at the energy minimum)

## C[C@@H](CCc1ccccc1)OC(=O)CC(F)F, C13H16F2O2

33
C[C@@H](CCc1ccccc1)OC(=O)CC(F)F C13H16F2O2
H -4.2546 0.8360 1.6160
C 3.1182 1.9922 -1.8347
H 1.9052 -1.8939 -1.8215
H 4.1447 2.3303 -1.8637
C 2.8379 0.6512 -1.6027
C -3.1895 -0.7044 0.4951
H 3.6504 -0.0492 -1.4532
H 1.2051 -2.6367 0.4032
H -3.2227 -1.7882 0.4188
H 2.4080 -1.3606 0.5473
H 1.6503 -0.8257 2.9077
O -0.8918 -1.1314 0.7273
H 0.5792 0.2941 0.9549
C -1.8443 -0.2344 0.9912
F -4.2178 -0.8957 2.5885
C 0.4594 -0.7744 1.1294
H -0.0647 -0.5281 3.2019
H -0.5366 0.7643 -1.7448
O -1.6641 0.8290 1.5280
C 2.0804 2.8980 -2.0320
C 0.4907 1.1070 -1.7693
H 2.2967 3.9416 -2.2105
H 0.4925 -2.1571 2.7742
C 0.6409 -1.0924 2.5969
F -5.4939 -0.5285 0.8522
C 1.3832 -1.5724 0.2339
H -0.0481 3.1476 -2.1508
C 1.2278 -1.2526 -1.2556
H 0.2137 -1.4977 -1.5715
C -4.2896 -0.2295 1.4058
C 1.5207 0.1904 -1.5655
H -3.3519 -0.2804 -0.4964
C 0.7648 2.4516 -2.0001

Rotational constants (GHz): 0.822, 0.221, 0.195

## CC(=O)c1cc(NC[C@@H]2CCN[C@H](S(=O)(=O)CO)S2)ccn1, C13H19N3O4S2

41
CC(=O)c1cc(NC[C@@H]2CCN[C@H](S(=O)(=O)CO)S2)ccn1 C13H19N3O4S2
H -1.3712 -1.9637 2.3704
S 0.8643 -0.2347 -1.5743
C -2.8943 1.0113 1.8214
N -0.7384 0.2422 0.9977
C -1.8925 0.0410 1.7132
O 2.3657 -0.9405 -4.6296
O 2.8074 -2.4266 -2.6708
C -4.7047 -2.7540 4.7066
H -0.2343 -0.5948 0.7495
H -2.8228 1.9596 1.3104
H 5.0296 -1.5950 -4.3630
H 3.0947 2.6091 -1.3644
C 2.3328 2.5521 -2.1457
S 2.9867 -1.1815 -3.3610
C -3.4506 -2.6144 3.8934
H -4.7475 -1.9684 5.4590
C 0.9477 2.5326 -1.5051
C 0.7413 1.3155 -0.6167
H -4.7856 1.4902 2.6990
H 0.1774 2.5483 -2.2797
C 2.5212 0.1524 -2.2487
H -1.4070 1.3238 -0.6950
O -2.6190 -3.4959 3.8209
H 0.8302 3.4348 -0.8981
H 1.5173 1.2864 0.1545
C -0.6150 1.3389 0.0652
H 3.2447 0.1310 -1.4301
H -4.7152 -3.7341 5.1723
H -0.6976 2.2838 0.6084
N -4.2068 -0.3927 3.2745
C -2.0934 -1.1593 2.4044
C 4.7522 -0.9373 -3.5347
H 2.0272 1.3442 -3.7817
N 2.6331 1.3828 -2.9684
C -4.0077 0.7424 2.6078
O 5.4075 -1.2149 -2.3359
H -5.5780 -2.6177 4.0713
H 4.9201 0.1020 -3.8025
C -3.2443 -1.3204 3.1541
H 5.1772 -2.1134 -2.0766
H 2.4473 3.4350 -2.7719

Rotational constants (GHz): 0.493, 0.088, 0.078